Bond dissociation enthalpies, calculated (gas phase, 298.15 K, some bonds left out, ±0.5 kcal/mol)

CSCC(CCC=O)S(C)(=O)=O

bond: radicals formed; bond dissociation enthalpy (kcal/mol)
- C-H: [CH2]S(=O)(=O)C(CCC=O)CSC + hydrogen atom, [H]; 104.5
- C-H: CSCC([CH]CC=O)S(C)(=O)=O + hydrogen atom, [H]; 97.5
- C-H: CSC[C](CCC=O)S(C)(=O)=O + hydrogen atom, [H]; 94.5
- C-H: [CH2]SCC(CCC=O)S(C)(=O)=O + hydrogen atom, [H]; 94.3
- C-H: CS[CH]C(CCC=O)S(C)(=O)=O + hydrogen atom, [H]; 90.8
- C-H: CSCC(CC[C]=O)S(C)(=O)=O + hydrogen atom, [H]; 90.1
- C-H: CSCC(C[CH]C=O)S(C)(=O)=O + hydrogen atom, [H]; 89.9
- C-C: CSC[CH]S(C)(=O)=O + [CH2]CC=O; 89.0
- C-C: [CH2]CC(CSC)S(C)(=O)=O + formyl radical, [CH]=O; 84.7
- C-C: [CH2]C(CSC)S(C)(=O)=O + [CH2]C=O; 83.3
- C-C: [CH2]SC + CS(=O)(=O)[CH]CCC=O; 81.6
- C-S: methyl radical, [CH3] + CS(=O)(=O)C(C[S])CCC=O; 74.0
- C-S: C[S] + [CH2]C(CCC=O)S(C)(=O)=O; 72.0
- C-S: CSCC(CCC=O)[S](=O)=O + methyl radical, [CH3]; 70.2
- C-S: CSC[CH]CCC=O + C[S](=O)=O; 69.5

CS(=O)[SiH2]CC(F)F

- C-F: CS(=O)[SiH2]C[CH]F + fluorine atom, [F]; 120.5
- C-H: CS(=O)[SiH2]C[C](F)F + hydrogen atom, [H]; 101.0
- C-H: CS(=O)[SiH2][CH]C(F)F + hydrogen atom, [H]; 100.7
- C-H: [CH2]S(=O)[SiH2]CC(F)F + hydrogen atom, [H]; 98.3
- C-C: [CH2][SiH2]S(C)=O + F[CH]F; 93.6
- Si-H: CS(=O)[SiH]CC(F)F + hydrogen atom, [H]; 90.5
- C-Si: CS(=O)[SiH2] + [CH2]C(F)F; 89.3
- S-Si: C[S]=O + FC(F)C[SiH2]; 52.7
- C-S: methyl radical, [CH3] + O=[S][SiH2]CC(F)F; 52.2

C#CCC(C)(C)CC

- C-H: [C]#CCC(C)(C)CC + hydrogen atom, [H]; 133.1
- C-C: [C]#C + [CH2]C(C)(C)CC; 127.0
- C-H: C#CCC([CH2])(C)CC + hydrogen atom, [H]; 102.6
- C-H: C#CCC(C)(C)C[CH2] + hydrogen atom, [H]; 100.7
- C-H: C#CCC(C)(C)[CH]C + hydrogen atom, [H]; 99.5
- C-C: C#CCC([CH2])(C)C + methyl radical, [CH3]; 89.7
- C-H: C#C[CH]C(C)(C)CC + hydrogen atom, [H]; 89.6
- C-C: C#CC[C](C)CC + methyl radical, [CH3]; 88.4
- C-C: C#CC[C](C)C + ethyl radical, [CH2]C; 86.9
- C-C: C#C[CH2] + CC[C](C)C; 76.8

NC(Br)C1CCCC1

- N-H: [NH]C(Br)C1CCCC1 + hydrogen atom, [H]; 103.7
- C-H: NC(Br)C1[CH]CCC1 + hydrogen atom, [H]; 97.0
- C-H: NC(Br)C1C[CH]CC1 + hydrogen atom, [H]; 96.5
- C-H: N[C](Br)C1CCCC1 + hydrogen atom, [H]; 95.9
- C-N: amino radical, [NH2] + Br[CH]C1CCCC1; 90.4
- C-C: N[CH]Br + [CH]1CCCC1; 86.0
- C-Br: N[CH]C1CCCC1 + bromine atom, [Br]; 70.3

C1CC(CCC2CC2)C1

- C-H: [CH]1CC1CCC1CCC1 + hydrogen atom, [H]; 108.7
- C-H: C1CC(CC[C]2CC2)C1 + hydrogen atom, [H]; 106.2
- C-H: [CH]1CCC1CCC1CC1 + hydrogen atom, [H]; 100.5
- C-H: [CH]1CC(CCC2CC2)C1 + hydrogen atom, [H]; 99.9
- C-H: C1C[C](CCC2CC2)C1 + hydrogen atom, [H]; 98.5
- C-H: [CH](CC1CC1)C1CCC1 + hydrogen atom, [H]; 98.5
- C-C: [CH2]CC1CCC1 + [CH]1CC1; 98.3
- C-H: [CH](CC1CCC1)C1CC1 + hydrogen atom, [H]; 97.0
- C-C: [CH]1CCC1 + [CH2]CC1CC1; 90.2
- C-C: [CH2]C1CCC1 + [CH2]C1CC1; 85.5

CCN1CCN(CC)CC1

- C-H: [CH2]CN1CCN(CC)CC1 + hydrogen atom, [H]; 101.1
- C-H: CCN1[CH]CN(CC)CC1 + hydrogen atom, [H]; 93.0
- C-H: C[CH]N1CCN(CC)CC1 + hydrogen atom, [H]; 92.3
- C-C: methyl radical, [CH3] + [CH2]N1CCN(CC)CC1; 81.7
- C-N: ethyl radical, [CH2]C + CCN1CC[N]CC1; 80.7

Clc1nsc(Cl)n1

- C-Cl: chlorine atom, [Cl] + Clc1n[c]ns1; 95.3
- C-Cl: Clc1n[c]sn1 + chlorine atom, [Cl]; 94.2

C=Cc1ccnc(NC(C)=O)n1

- C-H: C=Cc1[c]cnc(NC(C)=O)n1 + hydrogen atom, [H]; 115.7
- C-C: vinyl radical, [CH]=C + CC(=O)Nc1n[c]ccn1; 113.0
- C-N: C=Cc1ccn[c]n1 + CC([NH])=O; 112.7
- C-H: [CH]=Cc1ccnc(NC(C)=O)n1 + hydrogen atom, [H]; 111.8
- C-H: C=[C]c1ccnc(NC(C)=O)n1 + hydrogen atom, [H]; 111.4
- N-H: C=Cc1ccnc([N]C(C)=O)n1 + hydrogen atom, [H]; 107.2
- C-H: C=Cc1c[c]nc(NC(C)=O)n1 + hydrogen atom, [H]; 107.1
- C-H: [CH2]C(=O)Nc1nccc(C=C)n1 + hydrogen atom, [H]; 98.4
- C-N: C=Cc1ccnc([NH])n1 + acetyl radical, C[C]=O; 92.3
- C-C: C=Cc1ccnc(N[C]=O)n1 + methyl radical, [CH3]; 88.4